Bond dissociation enthalpies (computed, gas phase, 298.15 K, ±0.6 kcal/mol)

COC(=O)CC(=O)Nc1cccc(O)c1

bond: radicals formed; bond dissociation enthalpy (kcal/mol)
C-H: COC(=O)CC(=O)Nc1cc[c]c(O)c1 + hydrogen atom, [H]; 114.8
C-H: COC(=O)CC(=O)Nc1[c]ccc(O)c1 + hydrogen atom, [H]; 114.6
C-N: COC(=O)CC([NH])=O + Oc1c[c]ccc1; 113.9
C-H: COC(=O)CC(=O)Nc1[c]c(O)ccc1 + hydrogen atom, [H]; 113.6
C-H: COC(=O)CC(=O)Nc1c[c]cc(O)c1 + hydrogen atom, [H]; 112.9
C-O: COC(=O)CC(=O)Nc1c[c]ccc1 + hydroxyl radical, [OH]; 112.2
C-O: methoxy radical, C[O] + O=[C]CC(=O)Nc1cccc(O)c1; 102.1
C-H: [CH2]OC(=O)CC(=O)Nc1cccc(O)c1 + hydrogen atom, [H]; 100.1
N-H: COC(=O)CC(=O)[N]c1cccc(O)c1 + hydrogen atom, [H]; 99.5
C-H: COC(=O)[CH]C(=O)Nc1cccc(O)c1 + hydrogen atom, [H]; 92.1
C-C: CO[C]=O + [CH2]C(=O)Nc1cccc(O)c1; 90.7
C-O: methyl radical, [CH3] + [O]C(=O)CC(=O)Nc1cccc(O)c1; 90.7
O-H: COC(=O)CC(=O)Nc1cccc([O])c1 + hydrogen atom, [H]; 88.4
C-N: COC(=O)C[C]=O + [NH]c1cccc(O)c1; 87.6
C-C: [CH2]C(=O)OC + O=[C]Nc1cccc(O)c1; 85.0

COC(=O)CC(=O)Nc1cccc(S(C)(=O)=O)c1

C-H: COC(=O)CC(=O)Nc1[c]c(S(C)(=O)=O)ccc1 + hydrogen atom, [H]; 115.3
C-H: COC(=O)CC(=O)Nc1cc[c]c(S(C)(=O)=O)c1 + hydrogen atom, [H]; 115.0
C-N: COC(=O)CC([NH])=O + CS(=O)(=O)c1c[c]ccc1; 113.9
C-H: COC(=O)CC(=O)Nc1[c]ccc(S(C)(=O)=O)c1 + hydrogen atom, [H]; 113.5
C-H: COC(=O)CC(=O)Nc1c[c]cc(S(C)(=O)=O)c1 + hydrogen atom, [H]; 113.0
C-H: [CH2]S(=O)(=O)c1cccc(NC(=O)CC(=O)OC)c1 + hydrogen atom, [H]; 104.3
C-O: methoxy radical, C[O] + CS(=O)(=O)c1cccc(NC(=O)C[C]=O)c1; 102.6
N-H: COC(=O)CC(=O)[N]c1cccc(S(C)(=O)=O)c1 + hydrogen atom, [H]; 101.7
C-H: [CH2]OC(=O)CC(=O)Nc1cccc(S(C)(=O)=O)c1 + hydrogen atom, [H]; 100.3
C-H: COC(=O)[CH]C(=O)Nc1cccc(S(C)(=O)=O)c1 + hydrogen atom, [H]; 92.4
C-C: CO[C]=O + [CH2]C(=O)Nc1cccc(S(C)(=O)=O)c1; 91.5
C-O: methyl radical, [CH3] + CS(=O)(=O)c1cccc(NC(=O)CC([O])=O)c1; 91.2
C-N: COC(=O)C[C]=O + CS(=O)(=O)c1cccc([NH])c1; 88.6
C-C: [CH2]C(=O)OC + CS(=O)(=O)c1cccc(N[C]=O)c1; 85.5
C-S: COC(=O)CC(=O)Nc1c[c]ccc1 + C[S](=O)=O; 83.1
C-S: COC(=O)CC(=O)Nc1cccc([S](=O)=O)c1 + methyl radical, [CH3]; 71.8